## Geometry, computed (isolated molecules, Å, at the energy minimum)

### CNc1c(Cl)c(C(C)(C)N)nc(C(N)=O)c1Sc1nnon1, C11H14ClN7O2S

36
CNc1c(Cl)c(C(C)(C)N)nc(C(N)=O)c1Sc1nnon1
C 0.07 1.09 -0.64
H 1.32 3.38 -2.87
H 1.94 1.75 -2.55
N -1.02 -4.57 1.51
Cl -2.66 0.83 -0.58
N -2.01 -1.29 1.30
C -1.04 0.40 -0.13
H 4.74 0.14 0.77
H -1.48 -0.94 3.33
C 2.85 -0.46 1.16
C 0.41 -1.06 1.10
C 0.00 2.21 -1.68
H -1.83 -2.63 2.95
N 3.81 0.14 0.42
C -2.11 -1.60 2.73
H -0.26 1.03 -3.33
C 1.41 2.60 -2.12
H 3.52 0.79 -0.28
N -0.52 -3.51 -0.38
H -1.66 1.56 -2.70
H -1.70 3.26 -0.81
O -1.64 -5.15 0.45
H -2.86 -0.93 0.92
N 1.28 0.78 -0.17
N -1.29 -4.44 -0.70
H -0.13 3.76 -0.18
O 3.07 -1.13 2.16
C -0.67 3.45 -1.08
H 2.00 2.97 -1.28
H -3.15 -1.45 3.03
S 0.76 -2.59 1.91
N -0.71 1.83 -2.90
C 1.45 -0.24 0.66
C -0.91 -0.66 0.79
C -0.34 -3.59 1.00
H -0.64 4.25 -1.81

Rotational constants (GHz): 0.341, 0.199, 0.152

### CNc1c(Cl)c(S(C)(=O)=O)cc(NO)c1[N+](=O)[O-], C8H10ClN3O5S

28
CNc1c(Cl)c(S(C)(=O)=O)cc(NO)c1[N+](=O)[O-]
N 1.55 -1.75 1.85
O 0.26 -3.17 -1.33
C 0.35 0.34 1.52
C 0.02 -0.29 -1.22
C 0.90 -0.83 1.02
H 1.84 -1.25 -2.93
O -0.62 2.63 2.81
C -2.77 2.42 1.38
C -0.53 0.88 -0.67
Cl -1.39 1.94 -1.74
H 2.38 -2.13 1.43
C 0.83 -1.29 -3.36
O 1.91 -1.18 3.09
H 1.42 -1.72 3.73
H -3.01 1.53 1.96
H 0.48 0.61 2.56
C -0.37 1.17 0.68
H 0.88 -0.84 -4.35
S -1.02 2.66 1.44
O -0.68 3.78 0.62
N 1.10 -2.48 -0.77
C 0.69 -1.15 -0.33
H 0.54 -2.34 -3.46
H -3.09 2.34 0.35
H -3.19 3.31 1.85
H -0.61 0.19 -3.04
O 2.24 -2.84 -0.52
N -0.11 -0.53 -2.56

Rotational constants (GHz): 0.511, 0.279, 0.194

### CNc1c(Cl)cc2cc3ncncc3cc2c1C(N)=O, C14H11ClN4O

31
CNc1c(Cl)cc2cc3ncncc3cc2c1C(N)=O
H 1.71 -0.27 -6.06
C 0.13 0.01 -0.30
N 0.93 1.25 -4.89
H -2.73 -0.81 3.19
N 1.45 -0.98 -4.18
Cl 0.30 -3.20 2.89
C 0.25 -1.97 1.67
C 0.67 -2.28 0.42
H -0.41 -1.21 3.93
O -1.47 2.35 0.70
H -0.29 1.95 -1.14
C 0.62 -1.30 -0.61
N -0.63 -0.41 3.35
C 0.53 0.63 -2.61
C -0.24 -0.67 2.02
H -2.20 0.10 4.62
H 0.15 2.57 -3.53
N -0.03 2.26 2.44
H 0.36 1.63 3.13
C 1.02 -0.67 -2.91
C 1.38 -0.04 -5.06
C -0.68 1.72 1.38
C 0.52 1.56 -3.69
H 1.03 -3.27 0.20
H -0.37 3.15 2.75
H 1.42 -2.61 -2.13
C -2.04 -0.04 3.56
C 0.10 0.96 -1.33
H -2.27 0.89 3.05
C -0.27 0.30 1.05
C 1.05 -1.62 -1.90

Rotational constants (GHz): 0.572, 0.205, 0.155

### CNc1c(Cl)ccc(NS(=O)(=O)c2ccccc2)c1CCO, C15H17ClN2O3S

39
CNc1c(Cl)ccc(NS(=O)(=O)c2ccccc2)c1CCO
C 2.46 -1.62 2.02
H 1.40 0.65 0.92
C -1.24 0.48 -0.02
C -1.41 -0.90 0.19
C -2.11 0.17 -2.26
H 3.15 -1.08 -1.75
C -1.62 1.02 -1.27
H -2.78 3.11 -0.02
C 0.87 1.60 0.82
C -2.63 3.20 -1.10
C -0.63 1.39 1.01
H 4.37 -0.69 2.34
H -2.66 -1.82 -2.83
H -0.98 -0.85 2.21
H 2.25 -1.78 3.07
O -0.36 -3.73 0.65
C -1.94 -1.72 -0.81
H -2.46 4.24 -1.34
C 2.96 -1.24 -0.70
H 4.79 -0.33 -0.07
C -2.27 -1.19 -2.04
C 1.78 -1.86 -0.30
H 1.06 -2.21 -1.02
H 0.39 2.52 -0.82
H -0.79 1.01 2.02
N -1.08 -1.49 1.44
H 1.23 2.26 1.62
H -3.55 2.86 -1.59
O 1.20 2.15 -0.44
H -2.08 -2.77 -0.60
C 1.54 -2.04 1.06
H -1.12 2.36 0.98
C 3.64 -1.01 1.60
C 3.88 -0.81 0.25
O 0.08 -2.96 2.99
S 0.01 -2.72 1.58
Cl -2.56 0.83 -3.80
H -1.32 2.55 -2.50
N -1.46 2.41 -1.50

Rotational constants (GHz): 0.387, 0.181, 0.157